## Calculated enthalpies of homolysis (isolated molecules, 298.15 K, from a machine-learned potential, ±1.7 kJ/mol)

### [SiH3]C=CCS

bond: radicals formed | enthalpy of homolysis (kJ/mol)
- C-H: [SiH3]C=[C]CS + [H] | 443.1
- C-H: [SiH3][C]=CCS + [H] | 433.9
- C-Si: [SiH3] + [CH]=CCS | 409.3
- C-C: [CH]=C[SiH3] + [CH2]S | 387.1
- Si-H: [SiH2]C=CCS + [H] | 377.6
- S-H: [SiH3]C=CC[S] + [H] | 366.8
- C-H: [SiH3]C=C[CH]S + [H] | 340.1
- C-S: [CH2]C=C[SiH3] + [SH] | 251.0

### [SiH3]CC=CCCl

- C-H: [SiH3]CC=[C]CCl + [H] | 456.2
- C-H: [SiH3]C[C]=CCCl + [H] | 449.9
- C-C: [CH2][SiH3] + [CH]=CCCl | 418.4
- C-C: [CH]=CC[SiH3] + [CH2]Cl | 417.7
- Si-H: [SiH2]CC=CCCl + [H] | 385.8
- C-H: [SiH3][CH]C=CCCl + [H] | 360.1
- C-H: [SiH3]CC=C[CH]Cl + [H] | 349.4
- C-Si: [SiH3] + [CH2]C=CCCl | 301.4
- C-Cl: [CH2]C=CC[SiH3] + [Cl] | 288.9